Calculated heats of reaction (gas phase, 298.15 K, machine-learned potential, ±3 kJ/mol)

reaction: type, reaction enthalpy (kJ/mol)
- CSc1ccc(N(C)C)nn1 + OO -> CN(C)c1ccc(S(C)=O)nn1 + O: oxidation of the sulfur atom with hydrogen peroxide, -208
- CSc1ccc(N(C)C)nn1 + ClCl -> CSc1cc(Cl)c(N(C)C)nn1 + Cl: chlorination of the aromatic ring, -109